# Molecules in contact, computed (gas phase, best geometry found, against the relaxed molecules far apart, from a machine-learned potential, ±0.004 eV)

pair                                binding energy (eV)  closest contact
CC(C)/C=C/S with C                  0.063                H···H 2.74 Å
CS(C)(=O)=O with S=C=S              0.118                H···C 2.89 Å
OC[C@@H]([SiH3])CBr with C=O        0.142                H···O 1.99 Å
FC(F)(F)C=S with CS                 0.147                F···H 2.60 Å
CC[SiH3] with O=c1cc[nH]c(=O)[nH]1  0.186                H···H 2.07 Å
C1CCOC1 with c1ccncc1               0.193                H···H 2.56 Å
CN1CCCO1 with CS                    0.194                N···H 2.51 Å
C#C with OC=O                       0.209                C···H 2.28 Å
CC(=O)[C@@H](O)[SiH3] with N        0.283                H···N 1.85 Å
N#CC/C=C/O with O                   0.323                H···O 1.86 Å
CN with c1ccc2[nH]ccc2c1            0.345                N···H 1.98 Å
COC(=N)CO with c1ccncc1             0.468                H···N 1.87 Å